Calculated geometry (isolated molecules, Å, at the energy minimum)

CC(=O)OCSSCN, C4H9NO2S2

18
C4H9NO2S2
O -1.23 0.14 0.65
H 0.72 -1.43 1.69
S -0.32 0.55 -2.66
H 0.41 -0.78 3.32
H 0.74 -1.56 -2.76
S -0.27 1.91 -1.15
H -1.82 2.13 0.62
H -2.45 1.04 -0.67
H 1.94 0.22 -0.76
H 0.10 -1.26 -1.13
C -0.44 0.34 1.73
C -1.59 1.31 -0.07
N 2.00 -0.50 -1.48
H -0.88 -1.63 2.41
C -0.03 -0.96 2.34
H 2.56 -0.13 -2.23
O -0.11 1.44 2.11
C 0.68 -0.83 -1.94

Rotational constants (GHz): 1.689, 0.821, 0.665

CC(=O)OCSSCN(C)C, C6H13NO2S2

24
C6H13NO2S2
C 0.88 0.08 -1.12
H -2.16 -3.10 2.10
C -0.86 -1.45 2.40
H -1.14 -2.69 0.71
H 1.70 -0.50 -1.55
H 1.68 0.80 -3.49
C -1.17 -2.78 1.79
H 0.22 1.68 -3.95
C 0.83 0.16 2.66
O 0.44 -1.12 2.19
H -0.77 2.32 -1.18
S 1.73 1.26 0.04
H 1.27 2.32 -2.68
H -1.71 1.63 -2.52
N 0.08 0.64 -2.16
S 0.37 1.50 1.54
O -1.63 -0.75 3.00
C 0.86 1.40 -3.12
H -1.62 0.78 -0.96
C -1.06 1.39 -1.68
H 0.28 -0.57 -0.48
H 0.34 0.38 3.61
H -0.43 -3.52 2.08
H 1.91 0.13 2.76

Rotational constants (GHz): 1.257, 0.488, 0.423

CC(=O)OCSSCc1ccc(F)cc1, C10H11FO2S2

26
C10H11FO2S2
C -1.00 3.15 1.33
H -1.68 0.27 0.31
O -0.07 0.81 2.20
H 0.06 -1.33 0.86
H 2.46 0.67 2.65
C -0.02 -1.74 -0.13
C -0.77 -1.07 -1.09
S -0.24 1.56 -1.10
C 0.72 1.71 2.04
H -1.61 2.36 1.75
H 2.57 2.45 2.80
H 2.65 1.69 1.21
S -1.20 3.23 -0.48
C -0.23 -2.79 -2.71
O 0.36 2.97 1.69
C 0.51 -3.43 -1.73
H -1.44 -1.07 -3.13
C -0.86 -1.60 -2.38
C 0.63 -2.94 -0.45
C -1.44 0.23 -0.75
H -0.29 -3.21 -3.70
H -1.31 4.12 1.70
C 2.20 1.62 2.20
H -2.33 0.40 -1.34
H 1.21 -3.48 0.28
F 1.12 -4.58 -2.04

Rotational constants (GHz): 0.901, 0.253, 0.212

CC(=O)OCSSCc1ccncc1, C9H11NO2S2

25
C9H11NO2S2
C -1.62 -3.14 -0.55
O 2.13 1.44 1.28
C 0.91 1.98 1.14
S 1.58 -0.38 -2.32
H -1.62 0.58 0.13
C 2.79 1.05 0.08
C -0.92 -2.32 -1.42
H -1.64 -4.21 -0.71
O 0.41 2.23 0.07
C -0.91 -0.95 -1.20
H -0.57 -0.08 -3.13
H 2.58 1.74 -0.73
H 3.85 1.03 0.33
C -1.60 -0.47 -0.09
C -0.19 -0.00 -2.11
H -0.29 1.02 -1.77
C 0.27 2.22 2.47
H 0.98 2.65 3.17
H -0.59 2.86 2.36
H -0.05 1.25 2.88
H -0.39 -2.75 -2.26
N -2.29 -2.70 0.52
H -2.82 -1.03 1.59
S 2.29 -0.62 -0.44
C -2.27 -1.38 0.72

Rotational constants (GHz): 0.722, 0.441, 0.331

CC(C)(C)CSSCC(C)(C)C, C10H22S2

34
C10H22S2
H -0.01 -4.35 -0.54
S -1.36 -0.05 -0.01
C 0.00 -3.26 -0.46
H 0.36 2.91 1.21
H -1.08 2.17 1.90
C 2.48 -3.27 -0.75
H -1.32 1.44 -1.82
C 1.49 -3.42 1.54
H 1.47 -4.51 1.47
H -0.84 -2.96 0.16
H 0.21 1.48 -0.94
H 2.44 -3.12 1.98
C -0.72 2.96 1.24
H 1.35 -0.84 -0.77
H -1.23 3.88 -2.05
S 0.18 -0.44 1.27
H 0.27 3.94 -1.12
H -3.29 2.79 -1.07
H 3.44 -2.96 -0.34
H -1.11 4.92 -0.63
C -2.84 2.87 -0.07
C -0.87 1.51 -0.82
C -1.32 2.81 -0.16
H -0.14 -2.84 -1.45
H 2.38 -2.85 -1.75
H -3.23 2.06 0.54
H -1.02 3.92 1.67
H 2.37 -1.00 0.66
C 1.41 -1.28 0.23
H -3.16 3.82 0.37
C -0.82 3.95 -1.04
C 1.33 -2.81 0.15
H 0.69 -3.10 2.20
H 2.48 -4.36 -0.84

Rotational constants (GHz): 1.625, 0.301, 0.299

CC(C)(C)CSSCN, C6H15NS2

24
C6H15NS2
H -1.84 0.01 -0.28
C -1.02 0.86 2.21
S -0.57 1.39 -2.71
H -1.01 -1.80 2.83
H -0.82 -2.44 1.20
H -2.26 -1.51 1.62
C 1.03 -0.45 1.61
H 0.69 -0.64 -2.97
C 0.76 0.34 -3.44
H 1.57 0.46 1.36
C -0.48 -0.30 1.37
C -0.77 -0.07 -0.12
H -2.09 0.99 2.04
H 1.43 -1.27 1.00
C -1.18 -1.59 1.78
H 1.22 -0.69 2.66
N 2.10 0.82 -3.33
H 2.19 1.73 -3.76
H -0.87 0.66 3.27
H -0.39 -0.92 -0.70
H -0.52 1.80 1.97
H 2.35 0.93 -2.35
S 0.00 1.45 -0.76
H 0.47 0.24 -4.48

Rotational constants (GHz): 2.173, 0.563, 0.533